Calculated deprotonation enthalpies (isolated molecules, 298.15 K, ±0.6 kcal/mol)

CC(=O)COC(=O)c1cccc(C=O)c1:

ion formed                       atom  deprotonation enthalpy (kcal/mol)
CC(=O)[CH-]OC(=O)c1cccc(C=O)c1   C     351.6
[CH2-]C(=O)COC(=O)c1cccc(C=O)c1  C     355.3

COc1cccc(C(=O)OCC(C)=O)c1:

ion formed                      atom  deprotonation enthalpy (kcal/mol)
COc1cccc(C(=O)O[CH-]C(C)=O)c1   C     355.2
[CH2-]C(=O)COC(=O)c1cccc(OC)c1  C     358.6

N=C(Cc1ccc([N+](=O)[O-])cc1)OCB(O)O:

ion formed                              atom  deprotonation enthalpy (kcal/mol)
N=C(Cc1ccc([N+](=O)[O-])cc1)OCB([O-])O  O     343.3

Nc1ccc(C[SiH3])cc1:

ion formed              atom  deprotonation enthalpy (kcal/mol)
[NH-]c1ccc(C[SiH3])cc1  N     365.9

CCc1cccc(C(=O)Nc2c[nH]c(OC)c2)c1C(C)=O:

ion formed                                   atom  deprotonation enthalpy (kcal/mol)
CCc1cccc(C(=O)[N-]c2c[nH]c(OC)c2)c1C(C)=O    N     342.9
[CH2-]C(=O)c1c(CC)cccc1C(=O)Nc1c[nH]c(OC)c1  C     345.2
CCc1cccc(C(=O)Nc2c[n-]c(OC)c2)c1C(C)=O       N     347.9

COCC(N)CC(=O)O:

ion formed          atom  deprotonation enthalpy (kcal/mol)
COCC(N)CC(=O)[O-]   O     341.6
COCC(N)[CH-]C(=O)O  C     365.2